**Calculated electron affinities of radicals (gas phase, 298.15 K, ±0.02 eV)**

| radical | anion | electron affinity (eV) |
| --- | --- | --- |
| N#C[CH]C=CC1CC1O | N#C[CH-]C=CC1CC1O | 1.676 |